Calculated reaction thermochemistry (isolated molecules, 298.15 K, ±0.9 kcal/mol)

| reaction | heat of reaction (kcal/mol) |
| --- | --- |
| CP(C)C=C(Oc1ccccc1)C1CC1 + O ⇌ CP(C)CC(O)(Oc1ccccc1)C1CC1 | -14.5 |
| CP(C)C=C(Oc1ccccc1)C1CC1 + ClCl ⇌ CP(C)C=C(Oc1ccc(Cl)cc1)C1CC1 + Cl | -25.9 |
| CP(C)C=C(Oc1ccccc1)C1CC1 + O[N+](=O)[O-] ⇌ CP(C)C=C(Oc1cccc([N+](=O)[O-])c1)C1CC1 + O | -27.6 |
| CP(C)C=C(Oc1ccccc1)C1CC1 + ClCl ⇌ CP(C)C=C(Oc1ccccc1)C1(Cl)CC1 + Cl | -25.5 |